Isomers, calculated (isolated molecules, 298.15 K)

C10H7FO (±2 kJ/mol)

isomer	relative enthalpy (kJ/mol)
Oc1ccc2cccc(F)c2c1	0
Oc1cccc2ccc(F)cc12	1
Fc1cccc(-c2ccco2)c1	80
2-(4-fluorophenyl)furan (Fc1ccc(-c2ccco2)cc1)	81
Fc1ccc(-c2ccccc2)o1	93
C=Cc1cc2ccc(F)cc2o1	96
Fc1coc(-c2ccccc2)c1	107
C=Cc1ccc2cc(F)oc2c1	117
Fc1cocc1-c1ccccc1	121

C8H7F3O2S (±3 kJ/mol)

isomer	relative enthalpy (kJ/mol)
CS(=O)(=O)c1cccc(C(F)(F)F)c1	0
CS(=O)(=O)c1ccc(C(F)(F)F)cc1	0
O=C[C@H](Cc1cccs1)OC(F)(F)F	28
COC(=O)C(F)(F)c1scc(C)c1F	56
C[S@](=O)c1ccc(OC(F)(F)F)cc1	56
FC(F)(F)O/C=C/OCc1cccs1	116

C10H16O2S3 (±1 kJ/mol)

isomer	relative enthalpy (kJ/mol)
C#C[C@H]1SCC[C@@H](S(C)(=O)=O)CC[C@H]1S	0
C#C[C@H]1SCC[C@@H](S(C)(=O)=O)CC[C@@H]1S	0
C#C[C@H]1SCC[C@H](S(C)(=O)=O)CC[C@H]1S	2
C#C[C@H]1SCC[C@H](S(C)(=O)=O)CC[C@@H]1S	6

C13H15FN2O3 (±1.2 kJ/mol)

isomer	relative enthalpy (kJ/mol)
O=C(Oc1cncnc1F)[C@H]1OC[C@@H]2CCCC[C@@H]21	0
O=C(Oc1cncnc1F)[C@H]1OC[C@@H]2CCCC[C@H]21	2
O=C(Oc1cncnc1F)[C@H]1OC[C@H]2CCCC[C@H]21	7
O=C(Oc1cncnc1F)[C@H]1OC[C@H]2CCCC[C@@H]21	26

C12H17ClN2O3S (±3 kJ/mol)

isomer	relative enthalpy (kJ/mol)
COC(=O)[C@H]1CC[C@H]1NC(=O)[C@@]12CN[C@]1(Cl)CSC2	0
CCO[C@H]1CC[C@](C#C[C@@]2(Cl)C[C@H]2SC)([N+](=O)[O-])N1	470

C17H26N4O2 (±1.4 kJ/mol)

isomer	relative enthalpy (kJ/mol)
C[C@H](c1ncccn1)[C@H]1C[C@@H]2CNC[C@H]3O[C@@H](CN)CC[C@@]23O1	0
C[C@H](c1ncccn1)[C@H]1C[C@@H]2CNC[C@H]3O[C@@H](CN)CC[C@]23O1	86
C[C@H](c1ncccn1)[C@H]1C[C@H]2CNC[C@@H]3O[C@H](CN)CC[C@@]23O1	87
C[C@H](c1ncccn1)[C@H]1C[C@H]2CNC[C@@H]3O[C@@H](CN)CC[C@@]23O1	98

C6H10F3NO2 (±0.9 kJ/mol)

isomer	relative enthalpy (kJ/mol)
COCN(C)/C=C/OC(F)(F)F	0
COCN(C)/C=C\OC(F)(F)F	3

C5H12NOP (±0.8 kJ/mol)

isomer	relative enthalpy (kJ/mol)
CP(C)C/C(O)=C/N	0
CP(C)C/C(O)=C\N	15